Enthalpies of isomers (calculated, isolated molecules, 298.15 K, ±0.2 kcal/mol)

C8H13NO5:

isomer: ΔH relative to the lowest isomer listed (kcal/mol)
CO/C(CCC(=O)O)=N\COC(C)=O: 2.9
CO/C(CCC(=O)O)=N/COC(C)=O: 0.0

C8H12O2S:

C=C[C@@H](OC(C)=O)S/C=C\C: 0.0
C=C[C@@H](OC(C)=O)S/C=C/C: 0.2

C14H24F3N:

CN[C@@]12CCC[C@@H](C(F)(F)F)C[C@@H]1CC[C@H](C)C2: 2.6
CN[C@@]12CCC[C@@H](C(F)(F)F)C[C@H]1CC[C@@H](C)C2: 4.2
CN[C@@]12CCC[C@@H](C(F)(F)F)C[C@H]1CC[C@H](C)C2: 0.0
CN[C@@]12CCC[C@@H](C(F)(F)F)C[C@@H]1CC[C@@H](C)C2: 1.7

C6H9NO2S2:

C#C[C@@H]1CN[C@H](S(C)(=O)=O)S1: 0.0
C#C[C@@H]1CN[C@@H](S(C)(=O)=O)S1: 0.4